Conformers, calculated (isolated molecules, atoms numbered as in the SMILES, hydrogens last, ±0.004 eV)

CCc1cc(S(C)(=O)=O)n[nH]1

conformer	shape	ΔE (eV)
1	C1-C2-C3-C4 90°; C4-C5-S6-C7 133°	0.000
2	C1-C2-C3-C4 -40°; C4-C5-S6-C7 123°	0.003
3	C1-C2-C3-C4 171°; C4-C5-S6-C7 -128°	0.018

NC[C@@H]1C[C@H](O)[C@]2(CN)CCN[C@@H]2C1

conformer	shape	ΔE (eV)
1	H15-N1-C2-C3 70°; N1-C2-C3-C4 -64°; C4-C5-O6-H23 -174°; C5-C7-C8-N9 -62°; C7-C8-N9-H26 161°; C2 on C3 equatorial; O6 on C5 equatorial; C8 on C7 equatorial; C10 on C7 axial; N12 on C13 equatorial; hydrogen bond O6-H···N9 1.96 Å	0.000
2	H15-N1-C2-C3 -166°; N1-C2-C3-C4 63°; C4-C5-O6-H23 -174°; C5-C7-C8-N9 -62°; C7-C8-N9-H26 -81°; C2 on C3 equatorial; O6 on C5 equatorial; C8 on C7 equatorial; C10 on C7 axial; N12 on C13 equatorial; hydrogen bond O6-H···N9 1.96 Å	0.033
3	H15-N1-C2-C3 -62°; N1-C2-C3-C4 -176°; C4-C5-O6-H23 64°; C5-C7-C8-N9 68°; C7-C8-N9-H26 87°; C2 on C3 equatorial; O6 on C5 equatorial; C8 on C7 equatorial; C10 on C7 axial; N12 on C13 equatorial	0.120
4	H15-N1-C2-C3 -69°; N1-C2-C3-C4 -63°; C4-C5-O6-H23 -59°; C5-C7-C8-N9 61°; C7-C8-N9-H26 -83°; C2 on C3 equatorial; O6 on C5 equatorial; C8 on C7 equatorial; C10 on C7 axial; N12 on C13 equatorial	0.122
5	H15-N1-C2-C3 60°; N1-C2-C3-C4 62°; C4-C5-O6-H23 150°; C5-C7-C8-N9 59°; C7-C8-N9-H26 -171°; C2 on C3 equatorial; O6 on C5 equatorial; C8 on C7 equatorial; C10 on C7 axial; N12 on C13 equatorial	0.171

CC(C)c1cc2ccnnc2nc1CNC1CCCCC1

conformer	shape	ΔE (eV)
1	C1-C2-C4-C5 93°; N12-C13-C14-N15 102°; C13-C14-N15-C16 -179°; C14-N15-C16-C17 163°; N15 on C16 equatorial	0.000
2	C1-C2-C4-C5 29°; N12-C13-C14-N15 20°; C13-C14-N15-C16 -158°; C14-N15-C16-C17 168°; N15 on C16 equatorial	0.019
3	C1-C2-C4-C5 58°; N12-C13-C14-N15 118°; C13-C14-N15-C16 -98°; C14-N15-C16-C17 66°; N15 on C16 axial	0.059
4	C1-C2-C4-C5 35°; N12-C13-C14-N15 -118°; C13-C14-N15-C16 88°; C14-N15-C16-C17 -73°; N15 on C16 equatorial	0.063
5	C1-C2-C4-C5 36°; N12-C13-C14-N15 -98°; C13-C14-N15-C16 54°; C14-N15-C16-C17 67°; N15 on C16 equatorial	0.064

C=C(C)[C@@H](CC=O)CC(C)C

conformer	shape	ΔE (eV)
1	C1-C2-C4-C5 116°; C2-C4-C5-C6 -55°; C4-C5-C6-O7 127°; C2-C4-C8-C9 55°; C4-C8-C9-C10 61°	0.000
2	C1-C2-C4-C5 115°; C2-C4-C5-C6 -58°; C4-C5-C6-O7 -112°; C2-C4-C8-C9 54°; C4-C8-C9-C10 -176°	0.035
3	C1-C2-C4-C5 -94°; C2-C4-C5-C6 -160°; C4-C5-C6-O7 8°; C2-C4-C8-C9 63°; C4-C8-C9-C10 -177°	0.047
4	C1-C2-C4-C5 115°; C2-C4-C5-C6 -142°; C4-C5-C6-O7 12°; C2-C4-C8-C9 171°; C4-C8-C9-C10 -67°	0.076
5	C1-C2-C4-C5 117°; C2-C4-C5-C6 -53°; C4-C5-C6-O7 125°; C2-C4-C8-C9 64°; C4-C8-C9-C10 -83°	0.077

C#CCOC(=O)OCN(C)C

conformer	shape	ΔE (eV)
1	C2-C3-O4-C5 81°; C3-O4-C5-O6 4°; O4-C5-O7-C8 -180°; C5-O7-C8-N9 -177°; O7-C8-N9-C10 -65°	0.000
2	C2-C3-O4-C5 180°; C3-O4-C5-O6 0°; O4-C5-O7-C8 -180°; C5-O7-C8-N9 -180°; O7-C8-N9-C10 65°	0.004
3	C2-C3-O4-C5 73°; C3-O4-C5-O6 -177°; O4-C5-O7-C8 -178°; C5-O7-C8-N9 173°; O7-C8-N9-C10 65°	0.107
4	C2-C3-O4-C5 177°; C3-O4-C5-O6 0°; O4-C5-O7-C8 -1°; C5-O7-C8-N9 178°; O7-C8-N9-C10 -65°	0.110

C=C[C@@H](F)OC/C=C/[C@H]1CO1

conformer	shape	ΔE (eV)
1	C1-C2-C3-F4 7°; C2-C3-O5-C6 171°; C3-O5-C6-C7 -69°; O5-C6-C7-C8 122°; C7-C8-C9-C10 -69°	0.000
2	C1-C2-C3-F4 113°; C2-C3-O5-C6 172°; C3-O5-C6-C7 -171°; O5-C6-C7-C8 -125°; C7-C8-C9-C10 -71°	0.006
3	C1-C2-C3-F4 115°; C2-C3-O5-C6 173°; C3-O5-C6-C7 -72°; O5-C6-C7-C8 119°; C7-C8-C9-C10 37°	0.051
4	C1-C2-C3-F4 -130°; C2-C3-O5-C6 171°; C3-O5-C6-C7 -73°; O5-C6-C7-C8 121°; C7-C8-C9-C10 39°	0.069
5	C1-C2-C3-F4 7°; C2-C3-O5-C6 171°; C3-O5-C6-C7 -179°; O5-C6-C7-C8 126°; C7-C8-C9-C10 40°	0.095